Conformers, computed (gas phase, atoms numbered as in the SMILES, hydrogens last, machine-learned potential, ±0.1 kcal/mol)

CC(=O)N[C@H]1CNC[C@@]1(C#N)NC(=O)[C@]12CCOCC[C@H]1CCS2:

conformer: shape, ΔE (kcal/mol)
- 1: C1-C2-N4-C5 -180°; C2-N4-C5-C6 162°; C8-C9-N12-C13 -62°; C9-N12-C13-O14 9°; N12-C13-C15-C16 -147°; hydrogen bond N12-H···O3 2.07 Å, 0.00
- 2: C1-C2-N4-C5 -180°; C2-N4-C5-C6 -41°; C8-C9-N12-C13 -174°; C9-N12-C13-O14 -13°; N12-C13-C15-C16 -119°; hydrogen bond N7-H···O3 2.15 Å, 0.15
- 3: C1-C2-N4-C5 178°; C2-N4-C5-C6 -43°; C8-C9-N12-C13 -175°; C9-N12-C13-O14 -5°; N12-C13-C15-C16 -116°; hydrogen bond N7-H···O3 2.15 Å, 0.96
- 4: C1-C2-N4-C5 173°; C2-N4-C5-C6 64°; C8-C9-N12-C13 -171°; C9-N12-C13-O14 -7°; N12-C13-C15-C16 -108°; hydrogen bond N4-H···O14 1.91 Å, 1.59
- 5: C1-C2-N4-C5 -178°; C2-N4-C5-C6 162°; C8-C9-N12-C13 -61°; C9-N12-C13-O14 12°; N12-C13-C15-C16 -143°; hydrogen bond N12-H···O3 2.08 Å, 2.87

C#Cc1ccc(C(=O)N(c2ccccc2)C(C)(C)CSC)cc1:

- 1: C5-C6-C7-O8 -49°; C6-C7-N9-C10 -19°; C7-N9-C10-C11 -65°; C7-N9-C16-C17 -179°; N9-C16-C19-S20 -58°, 0.00
- 2: C5-C6-C7-O8 -126°; C6-C7-N9-C10 17°; C7-N9-C10-C11 -114°; C7-N9-C16-C17 -61°; N9-C16-C19-S20 59°, 0.00
- 3: C5-C6-C7-O8 -133°; C6-C7-N9-C10 28°; C7-N9-C10-C11 -120°; C7-N9-C16-C17 176°; N9-C16-C19-S20 177°, 0.55
- 4: C5-C6-C7-O8 -52°; C6-C7-N9-C10 -6°; C7-N9-C10-C11 -70°; C7-N9-C16-C17 175°; N9-C16-C19-S20 54°, 0.75
- 5: C5-C6-C7-O8 45°; C6-C7-N9-C10 23°; C7-N9-C10-C11 -118°; C7-N9-C16-C17 -61°; N9-C16-C19-S20 177°, 1.77

CC(C)N1CCO[C@H](Cc2ccccc2)C1:

- 1: C1-C2-N4-C5 72°; O7-C8-C9-C10 175°; C8-C9-C10-C11 -74°; C2 on N4 equatorial; C9 on C8 equatorial, 0.00
- 2: C1-C2-N4-C5 -180°; O7-C8-C9-C10 174°; C8-C9-C10-C11 -74°; C2 on N4 equatorial; C9 on C8 equatorial, 0.05
- 3: C1-C2-N4-C5 -70°; O7-C8-C9-C10 -70°; C8-C9-C10-C11 -105°; C2 on N4 equatorial; C9 on C8 equatorial, 0.71
- 4: C1-C2-N4-C5 -70°; O7-C8-C9-C10 69°; C8-C9-C10-C11 -78°; C2 on N4 equatorial; C9 on C8 equatorial, 0.71
- 5: C1-C2-N4-C5 -163°; O7-C8-C9-C10 -72°; C8-C9-C10-C11 71°; C2 on N4 equatorial; C9 on C8 equatorial, 0.73